Geometry and vibrations, calculated (gas phase, Å, at the energy minimum)

**FC(F)(F)O[C@@H]1N[C@H]1Br, C3H3BrF3NO**

12
FC(F)(F)O[C@@H]1N[C@H]1Br C3H3BrF3NO
F 0.8018 0.6023 1.8859
C 0.0532 1.4450 1.1703
F 0.8966 2.2281 0.4905
F -0.6428 2.1962 1.9982
O -0.8103 0.8025 0.3618
C -0.2016 -0.0167 -0.6060
N -1.0870 -1.0396 -1.0859
C 0.0768 -1.4304 -0.3141
Br 1.5648 -2.2483 -1.1835
H 0.4378 0.5180 -1.2942
H -0.9738 -1.1986 -2.0791
H -0.1155 -1.8585 0.6561

Frequencies (harmonic, cm-1): 30, 67, 109, 222, 278, 285, 424, 444, 483, 618, 631, 681, 715, 838, 905, 952, 1018, 1058, 1112, 1152, 1205, 1222, 1257, 1280, 1306, 1326, 1452, 3188, 3219, 3546
Zero-point energy: 185.6 kJ/mol
Entropy at 298.15 K (vibrations below 60 cm^-1 counted as 60): 394.0 J/(mol K)
Rotational constants (GHz): 2.731, 0.504, 0.468

**FC(F)(F)O[C@@H]1N[C@H]1C1CC1, C6H8F3NO**

19
FC(F)(F)O[C@@H]1N[C@H]1C1CC1 C6H8F3NO
F 0.4982 3.0692 1.5850
C -0.1259 2.0888 2.2437
F 0.8188 1.2362 2.6497
F -0.7078 2.6040 3.3097
O -1.0719 1.4944 1.4973
C -0.6037 0.9156 0.2924
N -1.4930 -0.0582 -0.2770
C -0.2104 -0.5032 0.3176
C 0.7973 -1.0691 -0.6201
C 0.3768 -2.1417 -1.5846
C 0.7096 -0.7658 -2.0875
H -0.1632 1.6334 -0.3851
H -2.2541 -0.2327 0.3692
H -0.2752 -0.9692 1.2931
H 1.7901 -1.1556 -0.2007
H -0.6681 -2.4136 -1.5799
H 1.0683 -2.9450 -1.7841
H 1.6352 -0.6284 -2.6242
H -0.1210 -0.1590 -2.4144

Frequencies (harmonic, cm-1): 30, 60, 79, 124, 183, 228, 292, 382, 414, 454, 488, 574, 618, 641, 692, 781, 802, 830, 860, 884, 912, 951, 988, 1053, 1057, 1072, 1092, 1133, 1146, 1150, 1169, 1205, 1208, 1230, 1235, 1258, 1301, 1312, 1366, 1410, 1463, 1490, 1515, 3150, 3152, 3156, 3173, 3185, 3239, 3251, 3531
Zero-point energy: 376.6 kJ/mol
Entropy at 298.15 K (vibrations below 60 cm^-1 counted as 60): 419.3 J/(mol K)
Rotational constants (GHz): 2.819, 0.550, 0.533

**FC(F)(F)O[C@@H]1N[C@H]1[SiH3], C3H6F3NOSi**

15
FC(F)(F)O[C@@H]1N[C@H]1[SiH3] C3H6F3NOSi
F -1.2832 0.0945 -3.5164
C -1.0828 0.6281 -2.3276
F -2.2693 0.9976 -1.8270
F -0.3665 1.7400 -2.4711
O -0.4758 -0.2910 -1.5548
C -0.1754 0.1407 -0.2505
N 1.1408 0.6852 -0.0669
C 0.8074 -0.6677 0.4868
Si 0.6219 -0.9310 2.3201
H -1.0201 0.5913 0.2539
H 1.1235 1.3953 0.6579
H 1.2724 -1.4464 -0.1058
H 1.9465 -1.0416 2.9562
H -0.0798 0.2556 2.8530
H -0.1598 -2.1504 2.5920

Frequencies (harmonic, cm-1): 34, 67, 107, 133, 160, 253, 306, 379, 440, 527, 595, 602, 641, 671, 694, 772, 864, 883, 933, 943, 959, 971, 1027, 1062, 1137, 1140, 1204, 1236, 1267, 1304, 1315, 1319, 1460, 2245, 2268, 2271, 3150, 3170, 3498
Zero-point energy: 251.2 kJ/mol
Entropy at 298.15 K (vibrations below 60 cm^-1 counted as 60): 407.4 J/(mol K)
Rotational constants (GHz): 3.638, 0.619, 0.602

**FC(F)(F)O[C@@H]1N[C@@H]1c1cccs1, C7H6F3NOS**

19
FC(F)(F)O[C@@H]1N[C@@H]1c1cccs1 C7H6F3NOS
F 1.5532 -0.8852 -1.4326
C 0.6868 -1.8952 -1.5131
F 0.1761 -1.9197 -2.7279
F 1.3922 -3.0204 -1.3297
O -0.3260 -1.7857 -0.6361
C 0.0691 -1.7232 0.7125
N -0.9834 -1.2580 1.5575
C 0.2105 -0.4074 1.3912
C 0.0012 0.8669 0.6800
C -1.1125 1.2929 0.0128
C -0.9252 2.5600 -0.6039
C 0.3247 3.0669 -0.3922
S 1.2805 2.0085 0.5544
H 0.6852 -2.5596 1.0145
H -0.9894 -1.7420 2.4453
H 0.9283 -0.3839 2.2025
H -2.0202 0.7116 -0.0250
H -1.6839 3.0717 -1.1748
H 0.7328 4.0019 -0.7353

Frequencies (harmonic, cm-1): 33, 38, 48, 113, 149, 211, 229, 355, 400, 425, 440, 484, 536, 573, 596, 623, 674, 698, 708, 752, 768, 833, 859, 870, 899, 922, 932, 960, 1049, 1062, 1097, 1125, 1159, 1178, 1196, 1234, 1255, 1264, 1280, 1318, 1392, 1417, 1461, 1498, 1587, 3146, 3173, 3220, 3236, 3257, 3553
Zero-point energy: 336.7 kJ/mol
Entropy at 298.15 K (vibrations below 60 cm^-1 counted as 60): 444.0 J/(mol K)
Rotational constants (GHz): 1.190, 0.502, 0.445

**FC(F)(F)c1ccc([C@@H]2N[C@@H]2C(F)(F)F)cc1, C10H7F6N**

24
FC(F)(F)c1ccc([C@@H]2N[C@@H]2C(F)(F)F)cc1 C10H7F6N
F 1.5117 3.8361 1.6493
C 2.2943 2.8415 1.2124
F 3.1735 2.5870 2.1941
F 2.9933 3.3099 0.1754
C 1.4972 1.6226 0.8574
C 1.7965 0.8893 -0.2831
C 1.0684 -0.2574 -0.5769
C 0.0457 -0.6721 0.2679
C -0.7327 -1.9119 -0.0094
N -0.6130 -2.5186 -1.3354
C -1.9038 -1.9892 -0.9220
C -2.4318 -0.8161 -1.6923
F -3.2623 -0.0990 -0.9232
F -1.4858 -0.0020 -2.1405
F -3.1390 -1.2368 -2.7495
C -0.2448 0.0677 1.4143
C 0.4753 1.2146 1.7101
H 2.5883 1.2141 -0.9414
H 1.2760 -0.8292 -1.4693
H -0.8023 -2.5881 0.8352
H -0.6097 -3.5288 -1.2824
H -2.6972 -2.6759 -0.6566
H -1.0421 -0.2510 2.0728
H 0.2444 1.7930 2.5931

Frequencies (harmonic, cm-1): 6, 30, 34, 47, 102, 129, 187, 204, 239, 260, 314, 371, 397, 410, 418, 476, 482, 526, 532, 584, 599, 601, 635, 646, 695, 737, 771, 801, 826, 856, 878, 938, 952, 955, 979, 1000, 1038, 1088, 1091, 1127, 1157, 1176, 1176, 1194, 1202, 1207, 1210, 1233, 1265, 1334, 1338, 1341, 1359, 1428, 1451, 1509, 1565, 1630, 1672, 3136, 3170, 3180, 3206, 3207, 3220, 3543
Zero-point energy: 425.1 kJ/mol
Entropy at 298.15 K (vibrations below 60 cm^-1 counted as 60): 504.4 J/(mol K)
Rotational constants (GHz): 1.102, 0.212, 0.205